One bond to hydrogen stretched or pressed: calculated positions (Å) and forces (eV/Å, ±0.009); atoms in the order of the SMILES, hydrogens last

| molecule | bond | relaxed length (Å) | length (Å) | force on H, away from its neighbour (eV/Å) | energy above the relaxed shape (eV) |
| --- | --- | --- | --- | --- | --- |
| CC(=O)[C@](N)(C#N)CN | C1–H11 | 1.085 | 0.999 | 3.809 | 0.152 |
| CO[SiH2]CC#N | C4–H12 | 1.092 | 1.419 | -4.432 | 0.983 |
| N#C[C@](O)(C[SiH3])C1CC1 | C5–H12 | 1.092 | 1.004 | 3.646 | 0.145 |
| C=CC/C=C\C=C\c1ccc(OC)cc1 | C1–H17 | 1.081 | 0.994 | 3.869 | 0.152 |
| CC(C)(C)CCCB(O)O | C5–H20 | 1.095 | 0.964 | 6.145 | 0.353 |
| FCBCCl | C2–H6 | 1.095 | 1.424 | -4.261 | 0.956 |
| N#CCCc1ccc([N+](=O)[O-])cc1 | C7–H19 | 1.078 | 1.186 | -2.860 | 0.170 |
| C[C@H](CC=O)[S@](C)=O | C7–H18 | 1.088 | 0.958 | 6.407 | 0.367 |

CC(=O)[C@](N)(C#N)CN

atom x y z Fx Fy Fz
C1 1.565 1.345 -0.340 -1.011 -3.458 -0.051
C2 0.175 1.233 0.209 -0.008 -0.110 -0.022
O3 -0.552 2.180 0.376 0.020 0.026 0.004
C4 -0.326 -0.185 0.592 -0.034 0.019 0.004
N5 -1.755 -0.117 0.830 0.011 -0.022 0.007
C6 0.441 -0.605 1.782 0.008 -0.011 0.014
N7 1.036 -0.956 2.711 -0.007 0.008 -0.008
C8 -0.046 -1.175 -0.547 0.023 0.035 -0.037
N9 -0.637 -0.630 -1.756 -0.011 -0.008 0.032
H10 2.265 0.741 0.235 -0.023 -0.057 0.000
H11 1.847 2.303 -0.329 1.067 3.656 0.047
H12 1.556 0.979 -1.366 -0.022 -0.060 0.012
H13 -2.046 -0.798 1.517 0.000 0.012 -0.003
H14 -1.994 0.813 1.152 -0.001 -0.004 0.001
H15 -0.442 -2.147 -0.238 -0.007 -0.022 0.005
H16 1.030 -1.285 -0.685 -0.015 -0.001 0.004
H17 -1.633 -0.518 -1.609 0.016 0.002 -0.005
H18 -0.507 -1.260 -2.535 -0.003 -0.003 -0.004

CO[SiH2]CC#N

atom x y z Fx Fy Fz
C1 -0.729 -1.611 -0.880 0.019 -0.043 -0.013
O2 -1.341 -0.424 -0.388 0.030 0.007 0.047
Si3 -0.597 1.017 -0.310 0.079 0.264 -0.027
C4 0.615 1.095 1.137 1.585 3.257 0.004
C5 1.655 0.089 1.003 -0.027 0.397 0.069
N6 2.448 -0.739 0.842 0.037 -0.078 -0.020
H7 -1.520 -2.303 -1.155 -0.005 0.003 0.003
H8 -0.100 -2.065 -0.117 -0.006 0.006 -0.002
H9 -0.118 -1.403 -1.760 -0.003 0.010 0.004
H10 -1.632 2.033 -0.077 0.001 -0.023 0.005
H11 0.171 1.285 -1.541 -0.003 -0.020 -0.007
H12 1.209 2.383 1.184 -1.842 -4.029 -0.128
H13 0.078 0.939 2.073 0.135 0.249 0.066

N#C[C@](O)(C[SiH3])C1CC1

atom x y z Fx Fy Fz
N1 1.586 -1.738 1.206 0.008 -0.003 0.006
C2 0.979 -1.008 0.546 -0.023 -0.012 -0.009
C3 0.162 -0.097 -0.298 0.091 -0.055 0.047
O4 0.467 -0.329 -1.666 0.003 0.011 0.000
C5 0.558 1.350 -0.012 2.326 -2.028 1.522
Si6 2.270 1.831 -0.642 0.032 -0.046 0.045
C7 -1.306 -0.347 -0.038 0.007 -0.005 0.015
C8 -1.828 -1.739 0.191 -0.012 0.011 -0.003
C9 -1.816 -0.740 1.315 -0.001 0.005 -0.010
H10 0.119 -1.193 -1.907 -0.005 0.001 0.000
H11 0.495 1.528 1.063 0.054 -0.043 0.008
H12 -0.123 1.943 -0.452 -2.472 2.147 -1.603
H13 2.643 3.102 0.011 0.002 0.000 -0.006
H14 3.252 0.792 -0.282 0.001 0.011 -0.009
H15 2.259 2.034 -2.100 -0.004 0.004 0.002
H16 -1.928 0.317 -0.623 -0.016 0.010 -0.008
H17 -2.775 -1.997 -0.257 -0.002 -0.002 -0.001
H18 -1.110 -2.544 0.253 0.005 -0.003 -0.002
H19 -1.090 -0.899 2.099 0.005 -0.001 0.006
H20 -2.754 -0.316 1.635 0.004 -0.003 0.000

C=CC/C=C\C=C\c1ccc(OC)cc1

atom x y z Fx Fy Fz
C1 -3.396 -5.094 -0.611 -0.852 3.111 -1.841
C2 -2.563 -4.055 -0.614 -0.038 0.085 -0.065
C3 -2.819 -2.765 -1.341 0.007 -0.003 0.007
C4 -1.772 -2.517 -2.388 0.025 0.022 -0.008
C5 -0.768 -1.625 -2.317 -0.027 -0.034 -0.014
C6 -0.500 -0.722 -1.217 -0.004 -0.017 0.001
C7 0.538 0.135 -1.223 0.009 0.024 0.026
C8 0.908 1.067 -0.160 0.008 -0.002 0.000
C9 0.149 1.243 1.008 -0.012 -0.011 -0.010
C10 0.546 2.123 1.994 -0.011 -0.005 -0.005
C11 1.722 2.864 1.846 0.016 0.025 0.025
O12 2.024 3.701 2.873 0.010 0.009 -0.006
C13 3.209 4.465 2.746 -0.035 0.002 -0.007
C14 2.490 2.713 0.698 -0.012 -0.022 -0.029
C15 2.073 1.820 -0.288 -0.009 0.000 0.019
H16 -4.339 -5.057 -1.141 0.021 0.063 -0.018
H17 -3.178 -5.932 -0.122 0.852 -3.258 1.905
H18 -1.620 -4.121 -0.083 -0.003 -0.010 0.006
H19 -2.845 -1.942 -0.627 0.001 0.002 0.001
H20 -3.803 -2.814 -1.812 0.006 0.001 0.008
H21 -1.827 -3.152 -3.265 -0.002 0.009 0.010
H22 -0.076 -1.572 -3.150 0.007 0.003 -0.009
H23 -1.156 -0.761 -0.357 -0.010 0.009 0.009
H24 1.188 0.139 -2.093 0.009 -0.001 -0.009
H25 -0.769 0.688 1.147 0.011 0.001 0.001
H26 -0.040 2.257 2.892 -0.002 0.004 0.004
H27 3.271 5.071 3.643 0.002 -0.005 0.004
H28 3.167 5.114 1.870 0.002 -0.004 0.008
H29 4.086 3.820 2.678 0.015 -0.004 -0.003
H30 3.401 3.272 0.555 0.008 0.007 -0.001
H31 2.677 1.707 -1.179 0.006 -0.005 -0.013

CC(C)(C)CCCB(O)O

atom x y z Fx Fy Fz
C1 0.030 -2.414 -1.160 0.012 0.016 -0.011
C2 -0.606 -1.387 -0.226 -0.052 -0.056 0.141
C3 -1.846 -0.806 -0.905 0.030 -0.006 0.005
C4 -1.012 -2.082 1.071 -0.021 -0.016 -0.018
C5 0.427 -0.285 0.043 -1.294 -2.452 5.084
C6 0.019 0.808 1.024 -0.032 -0.071 0.126
C7 1.088 1.898 1.124 0.008 0.002 -0.025
B8 1.247 2.779 -0.171 0.001 0.021 -0.009
O9 2.388 3.473 -0.482 -0.018 -0.007 -0.008
O10 0.194 2.905 -1.027 0.002 -0.012 -0.013
H11 0.914 -2.861 -0.703 0.003 -0.003 0.005
H12 0.335 -1.948 -2.099 -0.001 -0.011 -0.002
H13 -0.672 -3.216 -1.392 0.000 0.007 -0.010
H14 -1.576 -0.292 -1.829 -0.011 0.004 -0.005
H15 -2.361 -0.094 -0.261 -0.006 0.004 0.004
H16 -2.551 -1.602 -1.152 0.002 0.002 -0.008
H17 -1.547 -1.407 1.738 0.005 0.004 0.003
H18 -0.136 -2.461 1.601 0.003 0.000 -0.004
H19 -1.669 -2.928 0.860 -0.009 -0.009 0.003
H20 0.651 0.124 -0.801 1.393 2.613 -5.385
H21 1.344 -0.756 0.413 -0.021 -0.055 0.096
H22 -0.154 0.372 2.010 -0.012 0.033 -0.005
H23 -0.919 1.264 0.705 -0.009 0.001 -0.003
H24 0.838 2.583 1.943 -0.002 0.004 0.001
H25 2.048 1.452 1.403 0.009 -0.004 0.006
H26 3.092 3.331 0.149 0.020 0.002 0.016
H27 0.402 3.489 -1.760 0.001 -0.009 0.016

FCBCCl

atom x y z Fx Fy Fz
F1 1.537 -1.191 -0.046 -0.280 0.093 0.423
C2 0.751 -0.601 0.948 -0.918 -2.680 1.730
B3 -0.473 0.189 0.380 -0.217 -0.301 0.172
C4 -0.726 0.284 -1.152 0.045 -0.021 0.014
Cl5 0.237 1.835 -1.106 0.021 0.017 -0.009
H6 0.280 -1.644 1.796 1.343 3.174 -2.507
H7 1.402 0.028 1.558 -0.031 -0.303 0.194
H8 -1.215 0.723 1.142 0.053 0.020 -0.015
H9 -0.191 -0.396 -1.803 -0.007 -0.002 -0.006
H10 -1.712 0.533 -1.520 -0.009 0.003 0.005

N#CCCc1ccc([N+](=O)[O-])cc1

atom x y z Fx Fy Fz
N1 -2.274 2.209 -1.878 0.023 0.003 0.106
C2 -2.021 2.215 -0.749 -0.023 -0.005 -0.118
C3 -1.648 2.225 0.665 -0.015 -0.001 0.031
C4 -0.145 1.962 0.856 0.010 0.003 -0.005
C5 0.251 0.586 0.399 0.012 -0.004 -0.030
C6 0.183 -0.493 1.281 -0.014 -0.062 0.075
C7 0.502 -1.777 0.864 -0.113 -2.025 1.706
C8 0.893 -1.963 -0.452 -0.013 -0.113 0.052
N9 1.235 -3.318 -0.903 0.019 -0.038 0.015
O10 1.609 -3.452 -2.058 -0.010 0.009 0.010
O11 1.125 -4.227 -0.094 0.013 -0.013 -0.042
C12 0.973 -0.916 -1.356 -0.008 0.022 0.021
C13 0.647 0.361 -0.920 -0.005 0.010 0.012
H14 -2.232 1.464 1.182 0.006 0.014 -0.011
H15 -1.919 3.194 1.083 0.005 -0.006 -0.003
H16 0.083 2.081 1.915 -0.007 -0.006 -0.005
H17 0.420 2.717 0.311 -0.003 -0.009 0.003
H18 -0.117 -0.327 2.308 0.004 0.005 -0.011
H19 0.455 -2.705 1.601 0.118 2.220 -1.800
H20 1.280 -1.108 -2.372 0.000 -0.008 0.000
H21 0.693 1.188 -1.615 0.002 0.004 -0.003

C[C@H](CC=O)[S@](C)=O

atom x y z Fx Fy Fz
C1 0.500 -1.181 0.907 0.011 0.014 -0.018
C2 0.090 -0.075 -0.054 -0.017 -0.020 0.000
C3 1.281 0.640 -0.666 0.019 -0.031 0.013
C4 1.988 -0.173 -1.713 0.011 0.054 0.019
O5 1.628 -1.259 -2.098 -0.016 -0.046 -0.015
S6 -0.892 1.196 0.812 0.093 0.047 0.097
C7 -2.429 0.274 0.885 1.681 1.234 5.782
O8 -1.119 2.294 -0.162 -0.030 -0.007 -0.019
H9 1.103 -1.916 0.377 -0.008 0.011 0.005
H10 1.089 -0.774 1.729 -0.003 -0.005 0.001
H11 -0.360 -1.699 1.327 -0.004 -0.009 0.002
H12 -0.542 -0.463 -0.855 0.004 -0.005 -0.008
H13 0.961 1.573 -1.140 -0.005 0.017 -0.006
H14 2.014 0.923 0.097 -0.012 0.004 -0.011
H15 2.887 0.301 -2.144 0.000 -0.002 0.003
H16 -2.301 -0.634 1.469 0.024 0.046 0.076
H17 -3.157 0.922 1.364 0.043 0.013 0.090
H18 -2.703 0.077 -0.012 -1.791 -1.318 -6.009